Proton affinities (calculated, isolated molecules, 298.15 K, ±2 kJ/mol)

**O=[N+]([O-])C1CNCCCNC1**

ion formed                   atom  proton affinity (kJ/mol)
O=[N+]([O-])C1CNCCC[NH2+]C1  N     976

**COc1ccnc(Br)n1**

ion formed          atom  proton affinity (kJ/mol)
COc1cc[nH+]c(Br)n1  N     911
COc1ccnc(Br)[nH+]1  N     881
C[OH+]c1ccnc(Br)n1  O     722

**C=COCC=CS**

ion formed      atom  proton affinity (kJ/mol)
C=C[OH+]CC=CS   O     795
C=COCC=C[SH2+]  S     789